**Reaction thermochemistry (calculated, isolated molecules, 298.15 K, from a machine-learned potential, ±0.6 kcal/mol)**

reaction	type	heat of reaction (kcal/mol)	ΔG (kcal/mol)
C=Cc1cscc1Br + BrBr (bromine) ⇌ BrCC(Br)c1cscc1Br	addition of bromine to the C=C bond	-26.1	-14.2
C=Cc1cscc1C=O + ClCl (chlorine) ⇌ C=Cc1csc(Cl)c1C=O + Cl (hydrogen chloride)	chlorination of the aromatic ring	-24.3	-23.8
C=Cc1cscc1CN + C=CC=C (1,3-butadiene) ⇌ NCc1cscc1C1CC=CCC1	Diels-Alder reaction with 1,3-butadiene	-37.8	-22.9
C=Cc1cscc1CO + [H][H] (hydrogen) ⇌ CCc1cscc1CO	hydrogenation of the C=C bond	-28.4	-20.4